**Calculated reaction enthalpies from bond strengths (gas phase, 298.15 K, bond dissociation enthalpies in kcal/mol, ±0.6 kcal/mol)**

NC(C(=O)NCCO)C1CC1 + chloromethane (CCl) → CC(C(=O)NCCO)C1CC1 + NCl: ΔH 22.6 kcal/mol
  broken: C-N in NC(C(=O)NCCO)C1CC1 82.2, C-Cl in chloromethane (CCl) 83.6
  formed: C-C in CC(C(=O)NCCO)C1CC1 81.9, N-Cl in NCl 61.3